## Calculated reaction thermochemistry (gas phase, 298.15 K, from a machine-learned potential, ±3 kJ/mol)

| reaction | reaction enthalpy (kJ/mol) | ΔG (kJ/mol) |
| --- | --- | --- |
| COc1cccc(OCBr)c1 + nitric acid (O[N+](=O)[O-]) = COc1cc(OCBr)cc([N+](=O)[O-])c1 + water (O) | -125.6 | -119.4 |
| COc1cccc(OCBr)c1 + chlorine (ClCl) = ClCOc1cccc(OCBr)c1 + hydrogen chloride (Cl) | -126.6 | -123.4 |
| COc1cccc(OCBr)c1 + ammonia (N) = COc1cccc(OCN)c1 + hydrogen bromide (Br) | -3.2 | -2.7 |
| COc1cccc(OCBr)c1 + nitric acid (O[N+](=O)[O-]) = COc1cc(OCBr)ccc1[N+](=O)[O-] + water (O) | -103.7 | -97.9 |
| COc1cccc(OCBr)c1 + chlorine (ClCl) = COc1cccc(OC(Cl)Br)c1 + hydrogen chloride (Cl) | -105.4 | -102.3 |
| COc1cccc(OCBr)c1 + chlorine (ClCl) = COc1cccc(OCBr)c1Cl + hydrogen chloride (Cl) | -104.3 | -102.6 |
| COc1cccc(OCBr)c1 + chlorine (ClCl) = COc1ccc(Cl)c(OCBr)c1 + hydrogen chloride (Cl) | -112.1 | -110.5 |
| COc1cccc(OCBr)c1 + hydrogen chloride (Cl) = COc1cccc(OCCl)c1 + hydrogen bromide (Br) | 7.0 | 6.6 |